**Conformers of CC(=O)C[P@@H]CC(F)(F)F (computed, gas phase, atoms numbered as in the SMILES, hydrogens last, ±0.1 kcal/mol)**

conformer	shape	relative energy (kcal/mol)
1	C1-C2-C4-P5 -173°; C2-C4-P5-C6 65°; C4-P5-C6-C7 44°; P5-C6-C7-F8 -70°	0.00
2	C1-C2-C4-P5 179°; C2-C4-P5-C6 67°; C4-P5-C6-C7 42°; P5-C6-C7-F8 170°	0.05
3	C1-C2-C4-P5 -92°; C2-C4-P5-C6 -56°; C4-P5-C6-C7 176°; P5-C6-C7-F8 62°	0.27
4	C1-C2-C4-P5 89°; C2-C4-P5-C6 78°; C4-P5-C6-C7 -176°; P5-C6-C7-F8 -58°	1.05
5	C1-C2-C4-P5 175°; C2-C4-P5-C6 -56°; C4-P5-C6-C7 -174°; P5-C6-C7-F8 -57°	1.92